Conformers (calculated, isolated molecules, atoms numbered as in the SMILES, hydrogens last, machine-learned potential, ±0.4 kJ/mol):

CC(=O)Nc1ccc(C#N)[nH]1

conformer: shape | energy above the lowest (kJ/mol)
1: C1-C2-N4-C5 -179°; C2-N4-C5-C6 179°; hydrogen bond N11-H···O3 2.00 Å | 0.0
2: C1-C2-N4-C5 9°; C2-N4-C5-C6 80° | 22.3
3: C1-C2-N4-C5 -178°; C2-N4-C5-C6 -1° | 24.5

CC(=O)Nc1ccc(C)[nH]1

1: C1-C2-N4-C5 -179°; C2-N4-C5-C6 179°; hydrogen bond N10-H···O3 2.02 Å | 0.0
2: C1-C2-N4-C5 -177°; C2-N4-C5-C6 -2° | 26.9
3: C1-C2-N4-C5 -1°; C2-N4-C5-C6 0° | 30.8

CC(=O)Nc1ccc(N(C)C)[nH]1

1: C1-C2-N4-C5 178°; C2-N4-C5-C6 178°; C7-C8-N9-C10 123°; hydrogen bond N12-H···O3 2.02 Å | 0.0
2: C1-C2-N4-C5 -5°; C2-N4-C5-C6 -84°; C7-C8-N9-C10 -117° | 13.5
3: C1-C2-N4-C5 179°; C2-N4-C5-C6 12°; C7-C8-N9-C10 -11° | 25.5

CC(=O)Nc1ccc(O)[nH]1

1: C1-C2-N4-C5 178°; C2-N4-C5-C6 -180°; C7-C8-O9-H17 0°; hydrogen bond N10-H···O3 2.03 Å | 0.0
2: C1-C2-N4-C5 179°; C2-N4-C5-C6 180°; C7-C8-O9-H17 -179°; hydrogen bond N10-H···O3 1.98 Å | 8.7
3: C1-C2-N4-C5 -179°; C2-N4-C5-C6 6°; C7-C8-O9-H17 -4° | 24.1
4: C1-C2-N4-C5 0°; C2-N4-C5-C6 0°; C7-C8-O9-H17 -2° | 29.9
5: C1-C2-N4-C5 -1°; C2-N4-C5-C6 -178°; C7-C8-O9-H17 0° | 33.3